# Calculated conformers (gas phase, atoms numbered as in the SMILES, hydrogens last, machine-learned potential, ±0.1 kcal/mol)

## C#C/C=C(\c1ccc(C(F)(F)F)cc1)C1CC1

conformer: shape, ΔE (kcal/mol)
1: C3-C4-C5-C6 -132°; C7-C8-C9-F10 19°; C3-C4-C15-C16 -29°, 0.00
2: C3-C4-C5-C6 143°; C7-C8-C9-F10 -167°; C3-C4-C15-C16 110°, 0.00
3: C3-C4-C5-C6 -90°; C7-C8-C9-F10 -152°; C3-C4-C15-C16 -35°, 1.62

## C#C/C=C(/c1ccc(C)cc1)C1CC1

1: C3-C4-C5-C6 30°; C3-C4-C12-C13 -130°, 0.00
2: C3-C4-C5-C6 -149°; C3-C4-C12-C13 -134°, 0.01
3: C3-C4-C5-C6 -138°; C3-C4-C12-C13 -32°, 0.88

## C#C/C=C(\c1ccc(N)cc1)C1CC1

1: C3-C4-C5-C6 -100°; C7-C8-N9-H19 156°; C3-C4-C12-C13 150°, 0.00
2: C3-C4-C5-C6 76°; C7-C8-N9-H19 26°; C3-C4-C12-C13 -139°, 0.12
3: C3-C4-C5-C6 -150°; C7-C8-N9-H19 27°; C3-C4-C12-C13 -42°, 0.63
4: C3-C4-C5-C6 31°; C7-C8-N9-H19 156°; C3-C4-C12-C13 -113°, 0.66

## C#CC/C(=C/C#CC)C1CC1

1: C2-C3-C4-C5 0°; C3-C4-C9-C10 -143°, 0.00
2: C2-C3-C4-C5 -121°; C3-C4-C9-C10 139°, 0.13
3: C2-C3-C4-C5 -120°; C3-C4-C9-C10 139°, 0.14
4: C2-C3-C4-C5 -120°; C3-C4-C9-C10 140°, 0.16
5: C2-C3-C4-C5 -122°; C3-C4-C9-C10 66°, 0.17

## C#CC/C(=C/C1CCC1)C1CC1

1: C2-C3-C4-C5 121°; C4-C5-C6-C7 139°; C3-C4-C10-C11 -64°, 0.00
2: C2-C3-C4-C5 -2°; C4-C5-C6-C7 -150°; C3-C4-C10-C11 137°, 1.00
3: C2-C3-C4-C5 -120°; C4-C5-C6-C7 -43°; C3-C4-C10-C11 66°, 1.11

## C#CC/C(=C\C1CCC1)C1CC1

1: C2-C3-C4-C5 -116°; C4-C5-C6-C7 128°; C3-C4-C10-C11 153°, 0.00
2: C2-C3-C4-C5 -85°; C4-C5-C6-C7 -133°; C3-C4-C10-C11 -80°, 0.29